**Calculated geometry (isolated molecules, Å, at the energy minimum)**

C=CCc1cccc(/C=C\C(C)=O)c1, C13H14O

Rotational constants (GHz): 0.907, 0.549, 0.392

28
C=CCc1cccc(/C=C\C(C)=O)c1
H 3.3729 -1.8997 -1.7085
H -2.1143 0.6710 -0.5560
H 0.5083 -1.2322 0.7432
H -0.8300 -1.5152 -1.4828
C -2.9078 0.1178 -0.0724
C 0.6863 2.6173 0.7789
H -1.2540 -1.1248 2.4106
C 0.0060 -1.2841 -2.1403
H -3.8101 -0.0609 -0.6388
H -3.6114 -0.8757 1.6219
C 2.4874 -1.3868 -1.3544
C 1.5914 0.4931 0.0676
C 2.6376 -0.2664 -0.6310
H 2.4846 2.3965 -0.3726
H -1.8934 0.4039 2.9602
H -1.1205 2.5331 1.9363
C 1.6642 1.8881 0.1164
H 3.6463 0.1135 -0.5091
C -0.3627 1.9622 1.4154
C -1.5853 -0.1424 2.0650
H 0.7449 3.6963 0.8067
C 0.5430 -0.1494 0.7302
C 1.2215 -2.0795 -1.7209
H 0.1803 -0.2121 -2.1369
H -0.2617 -1.6114 -3.1440
C -0.4412 0.5706 1.4021
O 1.2055 -3.2948 -1.7636
C -2.7878 -0.3281 1.1770

CC(C)(C)C[C@@H](N)CO, C7H17NO

Rotational constants (GHz): 2.885, 0.825, 0.769

26
CC(C)(C)C[C@@H](N)CO
H 0.0933 1.5297 -0.6732
H -1.2212 -0.8164 -0.8624
C 1.5279 -0.6012 -1.3498
H 2.4508 -1.1825 -1.3688
H 2.4967 1.6425 -0.0928
C -0.0413 0.7431 0.0774
H 0.7295 -1.2362 -1.7343
H 0.3662 -2.0305 0.6440
C 1.1150 -1.3209 0.9993
H -2.4626 1.8763 -0.2412
H 1.6469 0.2429 -2.0308
H -0.1197 1.2555 1.0425
N -2.0498 -0.5014 0.9996
C 2.3923 0.7604 0.5407
O -3.5996 0.3565 -1.0744
C 1.2332 -0.1154 0.0686
C -1.3695 0.0294 -0.1879
H 0.8509 -1.0146 2.0129
H -3.7326 -0.1932 -0.2913
H -1.5884 -1.3274 1.3509
H -1.9672 1.2872 -1.8331
H 3.3328 0.2086 0.5097
C -2.3533 0.9763 -0.8629
H -2.0291 0.1845 1.7452
H 2.2313 1.0979 1.5657
H 2.0671 -1.8514 1.0466